## Computed bonds broken and formed (gas phase, 298.15 K, bond dissociation enthalpies in kJ/mol, ±3 kJ/mol)

N#Cc1cccc2cc([N+](=O)[O-])[nH]c12 + O → N#Cc1cccc2cc(O)[nH]c12 + O=[NH+][O-]: ΔH 33.3 kJ/mol
  broken: C-N in N#Cc1cccc2cc([N+](=O)[O-])[nH]c12 324.2, O-H in O 496.4
  formed: C-O in N#Cc1cccc2cc(O)[nH]c12 492.8, N-H in O=[NH+][O-] 294.5

NC(=O)c1cc2cccc(-c3ccccc3)c2[nH]1 + ClCl → Cl + NC(=O)c1cc2cccc(-c3ccccc3Cl)c2[nH]1: ΔH -116.2 kJ/mol
  broken: H-C in NC(=O)c1cc2cccc(-c3ccccc3)c2[nH]1 468.0, Cl-Cl in ClCl 242.0
  formed: H-Cl in Cl 431.1, C-Cl in NC(=O)c1cc2cccc(-c3ccccc3Cl)c2[nH]1 395.1